Bonds broken and formed, calculated (gas phase, 298.15 K, bond dissociation enthalpies in kcal/mol, from a machine-learned potential, ±0.6 kcal/mol)

C#CN1CC(C(C)=O)CC1=O + chlorine, ClCl → C#CN1CC(C(=O)CCl)CC1=O + hydrogen chloride, Cl: ΔH -24.6 kcal/mol
  broken: C-H in C#CN1CC(C(C)=O)CC1=O 96.2, Cl-Cl in chlorine, ClCl 57.8
  formed: C-Cl in C#CN1CC(C(=O)CCl)CC1=O 75.6, H-Cl in hydrogen chloride, Cl 103.0